Bonds broken and formed (calculated, gas phase, 298.15 K, bond dissociation enthalpies in kcal/mol, machine-learned potential, ±0.6 kcal/mol)

CS(=O)(=O)CC(=O)OC[N+](=O)[O-] + CCl (chloromethane) → COC[N+](=O)[O-] + CS(=O)(=O)CC(=O)Cl
Broken: O-C in CS(=O)(=O)CC(=O)OC[N+](=O)[O-] 99.7, C-Cl in CCl (chloromethane) 83.6
Formed: O-C in COC[N+](=O)[O-] 83.4, C-Cl in CS(=O)(=O)CC(=O)Cl 82.8
ΔH = 183.3 - 166.2 = 17.1 kcal/mol

O=[N+]([O-])c1ccnc(CO)c1 + N (ammonia) → NCO + O=[N+]([O-])c1ccncc1
Broken: C-C in O=[N+]([O-])c1ccnc(CO)c1 98.3, N-H in N (ammonia) 107.2
Formed: C-N in NCO 88.1, C-H in O=[N+]([O-])c1ccncc1 108.5
ΔH = 205.5 - 196.6 = 8.9 kcal/mol